## Conformers, computed (isolated molecules, atoms numbered as in the SMILES, hydrogens last, machine-learned potential, ±0.4 kJ/mol)

### O=C(O)CNC1CCC1

conformer,shape,relative energy (kJ/mol)
1,O1-C2-O3-H10 179°; O1-C2-C4-N5 -163°; C2-C4-N5-C6 88°; C4-N5-C6-C7 176°; hydrogen bond O3-H···N5 1.94 Å,0.0
2,O1-C2-O3-H10 1°; O1-C2-C4-N5 19°; C2-C4-N5-C6 79°; C4-N5-C6-C7 -72°,2.5
3,O1-C2-O3-H10 -1°; O1-C2-C4-N5 -14°; C2-C4-N5-C6 -71°; C4-N5-C6-C7 -73°,2.5
4,O1-C2-O3-H10 1°; O1-C2-C4-N5 22°; C2-C4-N5-C6 -161°; C4-N5-C6-C7 66°,3.9
5,O1-C2-O3-H10 179°; O1-C2-C4-N5 -165°; C2-C4-N5-C6 -154°; C4-N5-C6-C7 72°; hydrogen bond O3-H···N5 1.94 Å,5.3

### O=C(O)CNCCO

conformer,shape,relative energy (kJ/mol)
1,O1-C2-O3-H9 0°; O1-C2-C4-N5 8°; C2-C4-N5-C6 85°; C4-N5-C6-C7 -64°; N5-C6-C7-O8 -60°; hydrogen bond O8-H···O1 1.98 Å,0.0
2,O1-C2-O3-H9 1°; O1-C2-C4-N5 14°; C2-C4-N5-C6 69°; C4-N5-C6-C7 170°; N5-C6-C7-O8 -58°; hydrogen bond O8-H···N5 2.27 Å,0.4
3,O1-C2-O3-H9 -1°; O1-C2-C4-N5 -18°; C2-C4-N5-C6 158°; C4-N5-C6-C7 78°; N5-C6-C7-O8 54°; hydrogen bond O8-H···N5 2.20 Å,4.1
4,O1-C2-O3-H9 1°; O1-C2-C4-N5 19°; C2-C4-N5-C6 -163°; C4-N5-C6-C7 -170°; N5-C6-C7-O8 58°; hydrogen bond O8-H···N5 2.28 Å,4.5
5,O1-C2-O3-H9 0°; O1-C2-C4-N5 -4°; C2-C4-N5-C6 -95°; C4-N5-C6-C7 72°; N5-C6-C7-O8 59°; hydrogen bond O8-H···O1 2.10 Å,6.7

### O=C(O)CNCl

conformer,shape,relative energy (kJ/mol)
1,O1-C2-O3-H7 -1°; O1-C2-C4-N5 -20°; C2-C4-N5-Cl6 -71°,0.0
2,O1-C2-O3-H7 1°; O1-C2-C4-N5 24°; C2-C4-N5-Cl6 -161°,4.5
3,O1-C2-O3-H7 2°; O1-C2-C4-N5 -146°; C2-C4-N5-Cl6 62°,5.0
4,O1-C2-O3-H7 179°; O1-C2-C4-N5 -164°; C2-C4-N5-Cl6 83°,9.6
5,O1-C2-O3-H7 1°; O1-C2-C4-N5 7°; C2-C4-N5-Cl6 76°,13.1

### O=C(O)CNF

conformer,shape,relative energy (kJ/mol)
1,O1-C2-O3-H7 0°; O1-C2-C4-N5 23°; C2-C4-N5-F6 68°,0.0
2,O1-C2-O3-H7 2°; O1-C2-C4-N5 -147°; C2-C4-N5-F6 59°,5.0
3,O1-C2-O3-H7 -1°; O1-C2-C4-N5 -24°; C2-C4-N5-F6 157°,7.0
4,O1-C2-O3-H7 -178°; O1-C2-C4-N5 165°; C2-C4-N5-F6 -81°,10.0
5,O1-C2-O3-H7 -1°; O1-C2-C4-N5 146°; C2-C4-N5-F6 168°,12.0

### O=C(O)CNS

conformer,shape,relative energy (kJ/mol)
1,O1-C2-O3-H7 -1°; O1-C2-C4-N5 -9°; C2-C4-N5-S6 -71°; C4-N5-S6-H11 65°,0.0
2,O1-C2-O3-H7 0°; O1-C2-C4-N5 -11°; C2-C4-N5-S6 -65°; C4-N5-S6-H11 -114°,6.3
3,O1-C2-O3-H7 1°; O1-C2-C4-N5 20°; C2-C4-N5-S6 -172°; C4-N5-S6-H11 63°,7.2
4,O1-C2-O3-H7 0°; O1-C2-C4-N5 -157°; C2-C4-N5-S6 68°; C4-N5-S6-H11 -66°,7.5
5,O1-C2-O3-H7 1°; O1-C2-C4-N5 -148°; C2-C4-N5-S6 178°; C4-N5-S6-H11 61°,13.3

### O=C(O)CNc1ccc(Cl)cc1

conformer,shape,relative energy (kJ/mol)
1,O1-C2-O3-H13 1°; O1-C2-C4-N5 11°; C2-C4-N5-C6 -163°; C4-N5-C6-C7 -19°,0.0
2,O1-C2-O3-H13 1°; O1-C2-C4-N5 20°; C2-C4-N5-C6 64°; C4-N5-C6-C7 20°,4.3
3,O1-C2-O3-H13 1°; O1-C2-C4-N5 -146°; C2-C4-N5-C6 59°; C4-N5-C6-C7 18°,5.9
4,O1-C2-O3-H13 178°; O1-C2-C4-N5 -164°; C2-C4-N5-C6 88°; C4-N5-C6-C7 157°,7.0
5,O1-C2-O3-H13 0°; O1-C2-C4-N5 159°; C2-C4-N5-C6 168°; C4-N5-C6-C7 20°,9.7